# Bond dissociation enthalpy by substituent, computed (gas phase, 298.15 K, ±0.5 kcal/mol)

substituent,molecule,product,bond dissociation enthalpy (kcal/mol)
dimethylamino,CN(C)c1ccon1,CN(C)c1c[c]on1 + [H],117.7
amino,Nc1ccon1,Nc1c[c]on1 + [H],118.0
isopropyl,CC(C)c1ccon1,CC(C)c1c[c]on1 + [H],118.1
benzyl,c1ccc(Cc2ccon2)cc1,[c]1cc(Cc2ccccc2)no1 + [H],118.3
vinyl,C=Cc1ccon1,C=Cc1c[c]on1 + [H],118.6
bromo,Brc1ccon1,Brc1c[c]on1 + [H],118.7
chloro,Clc1ccon1,Clc1c[c]on1 + [H],118.8
ethynyl,C#Cc1ccon1,C#Cc1c[c]on1 + [H],118.9
formyl,O=Cc1ccon1,O=Cc1c[c]on1 + [H],119.6
carbamoyl,NC(=O)c1ccon1,NC(=O)c1c[c]on1 + [H],119.6
carboxy,O=C(O)c1ccon1,O=C(O)c1c[c]on1 + [H],119.9
trifluoromethyl,FC(F)(F)c1ccon1,FC(F)(F)c1c[c]on1 + [H],119.9

substituent,molecule,product,bond dissociation enthalpy (kcal/mol)
formyl,C=Cc1cccc(NCC=O)c1,C=Cc1cccc(N[CH]C=O)c1 + [H],74.2
acetyl,C=Cc1cccc(NCC(C)=O)c1,C=Cc1cccc(N[CH]C(C)=O)c1 + [H],75.9
phenyl,C=Cc1cccc(NCc2ccccc2)c1,C=Cc1cccc(N[CH]c2ccccc2)c1 + [H],80.7
nitro,C=Cc1cccc(NC[N+](=O)[O-])c1,C=Cc1cccc(N[CH][N+](=O)[O-])c1 + [H],83.0
methylthio,C=Cc1cccc(NCSC)c1,C=Cc1cccc(N[CH]SC)c1 + [H],87.8
trifluoromethyl,C=Cc1cccc(NCC(F)(F)F)c1,C=Cc1cccc(N[CH]C(F)(F)F)c1 + [H],90.1
cyclopropyl,C=Cc1cccc(NCC2CC2)c1,C=Cc1cccc(N[CH]C2CC2)c1 + [H],90.3
isopropyl,C=Cc1cccc(NCC(C)C)c1,C=Cc1cccc(N[CH]C(C)C)c1 + [H],91.4
acetamido,C=Cc1cccc(NCNC(C)=O)c1,C=Cc1cccc(N[CH]NC(C)=O)c1 + [H],93.7
chloro,C=Cc1cccc(NCCl)c1,C=Cc1cccc(N[CH]Cl)c1 + [H],95.0
bromo,C=Cc1cccc(NCBr)c1,C=Cc1cccc(N[CH]Br)c1 + [H],96.4
acetoxy,C=Cc1cccc(NCOC(C)=O)c1,C=Cc1cccc(N[CH]OC(C)=O)c1 + [H],97.7

substituent,molecule,product,bond dissociation enthalpy (kcal/mol)
isopropenyl,C#Cc1cccc(C(=C)C)c1,C#Cc1[c]c(C(=C)C)ccc1 + [H],113.0
propargyl,C#CCc1cccc(C#C)c1,C#CCc1[c]c(C#C)ccc1 + [H],113.2
isopropyl,C#Cc1cccc(C(C)C)c1,C#Cc1[c]c(C(C)C)ccc1 + [H],113.2
ethyl,C#Cc1cccc(CC)c1,C#Cc1[c]c(CC)ccc1 + [H],113.8
phenyl,C#Cc1cccc(-c2ccccc2)c1,C#Cc1[c]c(-c2ccccc2)ccc1 + [H],113.8
hydroxymethyl,C#Cc1cccc(CO)c1,C#Cc1[c]c(CO)ccc1 + [H],114.0
mercapto,C#Cc1cccc(S)c1,C#Cc1[c]c(S)ccc1 + [H],114.1
amino,C#Cc1cccc(N)c1,C#Cc1[c]c(N)ccc1 + [H],114.5
formyl,C#Cc1cccc(C=O)c1,C#Cc1[c]c(C=O)ccc1 + [H],114.7
ethynyl,C#Cc1cccc(C#C)c1,C#Cc1[c]c(C#C)ccc1 + [H],115.3
trifluoromethyl,C#Cc1cccc(C(F)(F)F)c1,C#Cc1[c]c(C(F)(F)F)ccc1 + [H],115.5
acetoxy,C#Cc1cccc(OC(C)=O)c1,C#Cc1[c]c(OC(C)=O)ccc1 + [H],116.1